Calculated reaction energies (gas phase, 298.15 K, ±1.8 to 4 kJ/mol):

| reaction | reaction enthalpy (kJ/mol) | ΔG (kJ/mol) |
| --- | --- | --- |
| CC(=O)OCC=CC(=O)CCc1ccccc1 + C = CC=CC(=O)CCc1ccccc1 + COC(C)=O | 17 | 2 |
| CC(=O)OCC=CC(=O)CCc1ccccc1 + CO = COC(O)(C=CCOC(C)=O)CCc1ccccc1 | -17 | 36 |
| CC(=O)OCC=CC(=O)CCc1ccccc1 + O = CC(=O)OCC(O)CC(=O)CCc1ccccc1 | -47 | 2 |
| CC(=O)OCC=CC(=O)CCc1ccccc1 + [H][H] = CC(=O)OCC=CC(O)CCc1ccccc1 | -49 | -13 |
| CC(=O)OCC=CC(=O)CCc1ccccc1 + ClCl = CC(=O)OCC=CC(=O)CCc1ccccc1Cl + Cl | -122 | -120 |
| CC(=O)OCC=CC(=O)CCc1ccccc1 + BrBr = CC(=O)OCC(Br)C(Br)C(=O)CCc1ccccc1 | -106 | -59 |
| CC(=O)OCC=CC(=O)CCc1ccccc1 + O[N+](=O)[O-] = CC(=O)OCC=CC(=O)CCc1cccc([N+](=O)[O-])c1 + O | -121 | -116 |
| CC(=O)OCC=CC(=O)CCc1ccccc1 + O = CC(=O)OCCC(O)C(=O)CCc1ccccc1 | -56 | -1 |
| C=C(C)CC(=O)Br + Cl = CC(CCl)CC(=O)Br | -58 | -12 |
| C=C(C)CC(=O)Br + ClCl = C=C(C)C(Cl)C(=O)Br + Cl | -105 | -102 |
| C=C(C)CC(=O)Br + C = C=C(C)C + CC(=O)Br | 7 | -1 |
| C=C(C)CC(=O)Br + ClCl = C=C(CCl)CC(=O)Br + Cl | -115 | -111 |
| C=C(C)CC(=O)Br + Cl = CC(C)(Cl)CC(=O)Br | -70 | -22 |
| C=C(C)CC(=O)Br + Cl = C=C(C)CC(=O)Cl + Br | 5 | 4 |
| C=C(C)CC(=O)Br + Br = CC(CBr)CC(=O)Br | -68 | -20 |
| C=C(C)CC(=O)Br + O = CC(C)(O)CC(=O)Br | -60 | -10 |
| N#CC(O)CO + ClCl = N#CC(O)C(O)Cl + Cl | -132 | -128 |
| N#CC(O)CO + ClCl = N#CC(O)(Cl)CO + Cl | -120 | -117 |
| N#CC(O)CO + C = CC(O)C#N + CO | 27 | 18 |
| N#CC(O)CO + C = C#N + CC(O)CO | 19 | 17 |
| N#CC(O)CO = N#CC=CO + O | 1 | -45 |
| N#CC(O)CO = N#CC(O)C=O + [H][H] | 91 | 54 |
| N#CC(O)CO = C=C(O)C#N + O | 26 | -22 |
| N#CC(O)CO = N#CC(=O)CO + [H][H] | 88 | 50 |
| N#Cc1nnc(Cl)c(CSC2CSCC3CCC32)n1 + OO = N#Cc1nnc(Cl)c(CS(=O)C2CSCC3CCC32)n1 + O | -208 | -203 |
| N#Cc1nnc(Cl)c(CSC2CSCC3CCC32)n1 + OO = N#Cc1nnc(Cl)c(CSC2CS(=O)CC3CCC32)n1 + O | -218 | -212 |
| N#Cc1nnc(Cl)c(CSC2CSCC3CCC32)n1 + [H][H] = CCC1CCSCC1SCc1nc(C#N)nnc1Cl | -137 | -107 |
| N#Cc1nnc(Cl)c(CSC2CSCC3CCC32)n1 + C = CSC1CSCC2CCC21 + Cc1nc(C#N)nnc1Cl | 12 | -6 |
| N#Cc1nnc(Cl)c(CSC2CSCC3CCC32)n1 + ClCl = N#Cc1nnc(Cl)c(CSC2CSCC3CCC32Cl)n1 + Cl | -130 | -127 |
| N#Cc1nnc(Cl)c(CSC2CSCC3CCC32)n1 + ClCl = N#Cc1nnc(Cl)c(CSC2CSCC3CC(Cl)C32)n1 + Cl | -126 | -124 |
| N#Cc1nnc(Cl)c(CSC2CSCC3CCC32)n1 + C = C#N + Cc1nnc(Cl)c(CSC2CSCC3CCC32)n1 | -7 | -12 |
| N#Cc1nnc(Cl)c(CSC2CSCC3CCC32)n1 + [H][H] = CCC1CSCC(SCc2nc(C#N)nnc2Cl)C1 | -145 | -116 |
| N#Cc1ccc(C(F)Cl)cc1 + ClCl = N#Cc1ccc(C(F)Cl)c(Cl)c1 + Cl | -115 | -112 |
| N#Cc1ccc(C(F)Cl)cc1 + C = C#N + Cc1ccc(C(F)Cl)cc1 | 31 | 27 |
| N#Cc1ccc(C(F)Cl)cc1 + ClCl = N#Cc1ccc(C(F)(Cl)Cl)cc1 + Cl | -109 | -105 |
| N#Cc1ccc(C(F)Cl)cc1 + O[N+](=O)[O-] = N#Cc1ccc(C(F)Cl)cc1[N+](=O)[O-] + O | -94 | -87 |
| N#Cc1ccc(C(F)Cl)cc1 + O = NC(=O)c1ccc(C(F)Cl)cc1 | -76 | -28 |
| N#Cc1ccc(C(F)Cl)cc1 + O[N+](=O)[O-] = N#Cc1ccc(C(F)Cl)c([N+](=O)[O-])c1 + O | -100 | -92 |
| N#Cc1ccc(C(F)Cl)cc1 + O = N#Cc1ccc(C(O)F)cc1 + Cl | -16 | -13 |
| N#Cc1ccc(C(F)Cl)cc1 + ClCl = N#Cc1ccc(C(F)Cl)cc1Cl + Cl | -112 | -109 |
| COS(C)(=O)=O + ClCl = COS(=O)(=O)CCl + Cl | -87 | -86 |
| COS(C)(=O)=O + N = CN + CS(=O)(=O)O | 4 | 1 |
| COS(C)(=O)=O + O = CO + CS(=O)(=O)O | 20 | 16 |
| COS(C)(=O)=O + ClCl = CS(=O)(=O)OCCl + Cl | -107 | -106 |
| NNc1cccc(Br)c1 + O[N+](=O)[O-] = NNc1cc(Br)ccc1[N+](=O)[O-] + O | -130 | -126 |
| NNc1cccc(Br)c1 + ClCl = NNc1cc(Cl)cc(Br)c1 + Cl | -121 | -119 |
| NNc1cccc(Br)c1 + ClCl = NNc1cccc(Br)c1Cl + Cl | -116 | -113 |
| NNc1cccc(Br)c1 + O[N+](=O)[O-] = NNc1cccc(Br)c1[N+](=O)[O-] + O | -100 | -94 |
| NNc1cccc(Br)c1 + Cl = NNc1cccc(Cl)c1 + Br | 4 | 4 |